Calculated conformers (isolated molecules, atoms numbered as in the SMILES, hydrogens last, machine-learned potential, ±0.1 kcal/mol)

CN[C@H]1CCC[C@H]2OC[C@H](S(C)(=O)=O)[C@@]21CS(N)(=O)=O

| conformer | shape | relative energy (kcal/mol) |
| --- | --- | --- |
| 1 | C1-N2-C3-C4 80°; C9-C10-S11-C12 155°; C10-C15-C16-S17 -74°; C15-C16-S17-N18 168°; C16-S17-N18-H41 122°; N2 on C3 equatorial; O8 on C7 equatorial; C10 on C15 equatorial; C16 on C15 axial; hydrogen bond N2-H···O19 2.10 Å | 0.00 |
| 2 | C1-N2-C3-C4 79°; C9-C10-S11-C12 155°; C10-C15-C16-S17 50°; C15-C16-S17-N18 72°; C16-S17-N18-H41 147°; N2 on C3 equatorial; O8 on C7 equatorial; C10 on C15 equatorial; C16 on C15 axial; hydrogen bond N18-H···O8 2.10 Å | 0.29 |
| 3 | C1-N2-C3-C4 89°; C9-C10-S11-C12 58°; C10-C15-C16-S17 -82°; C15-C16-S17-N18 37°; C16-S17-N18-H41 -76°; N2 on C3 equatorial; O8 on C7 equatorial; C10 on C15 equatorial; C16 on C15 axial; hydrogen bond N2-H···O19 2.13 Å; hydrogen bond N18-H···N2 2.04 Å | 0.69 |
| 4 | C1-N2-C3-C4 31°; C9-C10-S11-C12 63°; C10-C15-C16-S17 -86°; C15-C16-S17-N18 42°; C16-S17-N18-H41 153°; N2 on C3 equatorial; O8 on C7 equatorial; C10 on C15 equatorial; C16 on C15 axial; hydrogen bond N2-H···O14 1.99 Å; hydrogen bond N18-H···N2 2.04 Å | 2.34 |
| 5 | C1-N2-C3-C4 88°; C9-C10-S11-C12 -59°; C10-C15-C16-S17 -82°; C15-C16-S17-N18 39°; C16-S17-N18-H41 153°; N2 on C3 equatorial; O8 on C7 equatorial; C10 on C15 equatorial; C16 on C15 axial; hydrogen bond N2-H···O20 2.10 Å; hydrogen bond N18-H···N2 2.08 Å | 3.84 |

CN[C@H]1CCC[C@H]2OC[C@@H](S(C)(=O)=O)[C@]21CS(N)(=O)=O

| conformer | shape | relative energy (kcal/mol) |
| --- | --- | --- |
| 1 | C1-N2-C3-C4 71°; C9-C10-S11-C12 -66°; C10-C15-C16-S17 -53°; C15-C16-S17-N18 -70°; C16-S17-N18-H41 -143°; N2 on C3 equatorial; O8 on C7 equatorial; C10 on C15 axial; C16 on C15 equatorial; hydrogen bond N2-H···O13 2.00 Å; hydrogen bond N18-H···O8 2.10 Å | 0.00 |
| 2 | C1-N2-C3-C4 79°; C9-C10-S11-C12 -65°; C10-C15-C16-S17 83°; C15-C16-S17-N18 -42°; C16-S17-N18-H41 -153°; N2 on C3 equatorial; O8 on C7 equatorial; C10 on C15 axial; C16 on C15 equatorial; hydrogen bond N2-H···O14 2.01 Å; hydrogen bond N18-H···N2 2.04 Å | 2.10 |
| 3 | C1-N2-C3-C4 69°; C9-C10-S11-C12 -65°; C10-C15-C16-S17 -60°; C15-C16-S17-N18 172°; C16-S17-N18-H41 -110°; N2 on C3 equatorial; O8 on C7 equatorial; C10 on C15 axial; C16 on C15 equatorial; hydrogen bond N2-H···O13 2.00 Å | 3.68 |
| 4 | C1-N2-C3-C4 74°; C9-C10-S11-C12 -161°; C10-C15-C16-S17 66°; C15-C16-S17-N18 69°; C16-S17-N18-H41 156°; hydrogen bond N2-H···O14 2.03 Å; hydrogen bond N18-H···N2 2.00 Å | 5.24 |
| 5 | C1-N2-C3-C4 83°; C9-C10-S11-C12 -173°; C10-C15-C16-S17 -41°; C15-C16-S17-N18 -171°; C16-S17-N18-H41 116°; hydrogen bond N2-H···O14 2.05 Å | 5.41 |

CN[C@H]1CCC[C@@H]2OC[C@H](S(C)(=O)=O)[C@]12CS(N)(=O)=O

| conformer | shape | relative energy (kcal/mol) |
| --- | --- | --- |
| 1 | C1-N2-C3-C4 79°; C9-C10-S11-C12 68°; C10-C15-C16-S17 70°; C15-C16-S17-N18 -171°; C16-S17-N18-H41 108°; N2 on C3 equatorial; O8 on C7 axial; C10 on C15 equatorial; C16 on C15 axial; hydrogen bond N2-H···O14 2.14 Å | 0.00 |
| 2 | C1-N2-C3-C4 78°; C9-C10-S11-C12 70°; C10-C15-C16-S17 66°; C15-C16-S17-N18 76°; C16-S17-N18-H41 -126°; N2 on C3 equatorial; O8 on C7 axial; C10 on C15 equatorial; C16 on C15 axial; hydrogen bond N2-H···O14 2.12 Å | 1.74 |
| 3 | C1-N2-C3-C4 79°; C9-C10-S11-C12 68°; C10-C15-C16-S17 30°; C15-C16-S17-N18 -105°; C16-S17-N18-H41 71°; N2 on C3 equatorial; O8 on C7 axial; C10 on C15 equatorial; C16 on C15 axial; hydrogen bond N2-H···O14 2.26 Å; hydrogen bond N18-H···O14 2.04 Å | 3.14 |
| 4 | C1-N2-C3-C4 84°; C9-C10-S11-C12 60°; C10-C15-C16-S17 55°; C15-C16-S17-N18 68°; C16-S17-N18-H41 142°; hydrogen bond N18-H···O8 2.13 Å | 5.05 |
| 5 | C1-N2-C3-C4 -16°; C9-C10-S11-C12 65°; C10-C15-C16-S17 57°; C15-C16-S17-N18 -66°; C16-S17-N18-H41 171°; N2 on C3 equatorial; O8 on C7 axial; C10 on C15 equatorial; C16 on C15 axial | 5.47 |